Electron affinities of radicals, computed (isolated molecules, 298.15 K, from a machine-learned potential, ±0.02 eV)

radical                        anion                           electron affinity (eV)
ClC1=C[N]C(Cc2ccccc2)=N1       Clc1c[n-]c(Cc2ccccc2)n1         2.862
[CH2]C(=O)OCC=CCl              [CH2-]C(=O)OCC=CCl              1.995
C=C=C[CH]C#N                   C=C=C[CH-]C#N                   1.717
N#C[CH]C(=O)NCCO               N#C[CH-]C(=O)NCCO               3.027
N#CCC(=O)[N]CCO                N#CCC(=O)[N-]CCO                3.653
O=[N+]([O-])C1=NC(Cl)=C[N]1    O=[N+]([O-])c1nc(Cl)c[n-]1      3.947
[CH2]S(=O)C1CC1Cl              [CH2-]S(=O)C1CC1Cl              2.087
CS(=O)[C]1CC1Cl                CS(=O)[C-]1CC1Cl                2.410
[CH2]S(=O)(=O)CCC(Cl)CF        [CH2-]S(=O)(=O)CCC(Cl)CF        2.637
CS(=O)(=O)[CH]CC(Cl)CF         CS(=O)(=O)[CH-]CC(Cl)CF         2.501
[CH2]S(=O)(=O)C=CC(=C)NC(C)=O  C=C(C=CS([CH2-])(=O)=O)NC(C)=O  2.859
C=C(C=CS(C)(=O)=O)[N]C(C)=O    C=C(C=CS(C)(=O)=O)[N-]C(C)=O    3.123
[CH2]C(=O)NC(=C)C=CS(C)(=O)=O  C=C(C=CS(C)(=O)=O)NC([CH2-])=O  2.392